Computed bond dissociation enthalpies (isolated molecules, 298.15 K, from a machine-learned potential, ±2 kJ/mol):

c1ccc(Cc2cc3ccccc3o2)cc1:

bond,radicals formed,bond dissociation enthalpy (kJ/mol)
C-C,[c]1ccccc1 (phenyl radical) + [CH2]c1cc2ccccc2o1,366.1
C-C,[CH2]c1ccccc1 (benzyl radical) + [c]1cc2ccccc2o1,421.2
C-H,[c]1ccc(Cc2cc3ccccc3o2)cc1 + [H] (hydrogen atom),472.5
C-H,[c]1cccc(Cc2cc3ccccc3o2)c1 + [H] (hydrogen atom),471.5
C-H,[c]1ccccc1Cc1cc2ccccc2o1 + [H] (hydrogen atom),472.4
C-H,[CH](c1ccccc1)c1cc2ccccc2o1 + [H] (hydrogen atom),335.0
C-H,[c]1c(Cc2ccccc2)oc2ccccc12 + [H] (hydrogen atom),504.6
C-H,[c]1cccc2oc(Cc3ccccc3)cc12 + [H] (hydrogen atom),474.2
C-H,[c]1ccc2oc(Cc3ccccc3)cc2c1 + [H] (hydrogen atom),473.3
C-H,[c]1ccc2cc(Cc3ccccc3)oc2c1 + [H] (hydrogen atom),473.0
C-H,[c]1cccc2cc(Cc3ccccc3)oc12 + [H] (hydrogen atom),480.5

O=[N+]([O-])c1cscc1Br:

bond,radicals formed,bond dissociation enthalpy (kJ/mol)
C-Br,O=[N+]([O-])c1[c]csc1 + [Br] (bromine atom),337.7
C-H,O=[N+]([O-])c1[c]scc1Br + [H] (hydrogen atom),503.1
C-H,O=[N+]([O-])c1cs[c]c1Br + [H] (hydrogen atom),500.2
C-N,O=[N+][O-] + Brc1[c]csc1,296.2

COC(=O)c1cccc(C)c1:

bond,radicals formed,bond dissociation enthalpy (kJ/mol)
C-O,[CH3] (methyl radical) + Cc1cccc(C([O])=O)c1,365.4
C-O,C[O] (methoxy radical) + Cc1cccc([C]=O)c1,420.1
C-C,CO[C]=O + Cc1c[c]ccc1,450.7
C-C,COC(=O)c1c[c]ccc1 + [CH3] (methyl radical),433.3
C-H,[CH2]OC(=O)c1cccc(C)c1 + [H] (hydrogen atom),414.7
C-H,COC(=O)c1[c]ccc(C)c1 + [H] (hydrogen atom),476.8
C-H,COC(=O)c1c[c]cc(C)c1 + [H] (hydrogen atom),471.9
C-H,COC(=O)c1cc[c]c(C)c1 + [H] (hydrogen atom),471.3
C-H,[CH2]c1cccc(C(=O)OC)c1 + [H] (hydrogen atom),376.3
C-H,COC(=O)c1[c]c(C)ccc1 + [H] (hydrogen atom),475.1